Computed geometry (isolated molecules, Å, at the energy minimum)

CP(C)[C@H]1C(=O)NC(=O)[C@@H]1c1cccs1, C10H12NO2PS

27
C10H12NO2PS
O -1.8892 0.3709 2.3079
C -0.0377 -0.2270 0.8109
H -2.5500 -2.3280 -2.1015
H -0.8149 0.1302 -3.5385
C 1.8758 -0.4950 2.5016
H -2.4763 1.9546 0.2895
S 1.7012 1.8634 1.5365
C -2.1750 -1.4905 -1.5142
H -2.6590 -0.5766 -1.8619
H 3.6088 -0.1369 3.8356
C -0.9222 1.2094 -0.9238
C 2.9352 1.5558 2.6847
H 1.0547 0.3951 -0.9980
H -0.5837 -1.5490 -4.0906
C 2.9133 0.2618 3.1139
H -2.4472 -1.6726 -0.4742
C 1.1352 0.2371 1.6181
P -0.3473 -1.4422 -1.7036
H -0.1672 -1.2929 1.0073
C -0.2301 -0.7783 -3.4056
C 0.0561 0.0813 -0.6971
N -1.6944 1.3224 0.2229
O -1.0715 1.8823 -1.9141
H 3.6073 2.3449 2.9758
C -1.3152 0.4888 1.2581
H 0.8127 -0.5714 -3.6432
H 1.6806 -1.5375 2.7034

Rotational constants (GHz): 0.844, 0.330, 0.316

CP(C)[C@H]1C(=O)NC(=O)[C@@H]1c1ccncc1, C11H13N2O2P

29
C11H13N2O2P
C 0.0368 0.5205 -0.6697
H 2.7788 -2.0545 -0.4544
P 0.3226 -2.2505 -0.2724
H -2.5146 -0.3577 -0.6889
C 1.6761 -0.1096 1.0046
H 2.0919 -3.2475 -1.5695
C -1.1889 2.6771 -0.0481
H 1.9522 -1.5367 -1.9450
H -2.4013 4.3598 0.5062
C -3.5879 1.4129 -0.1232
N 2.1689 0.9176 0.2139
C 0.3401 -0.5214 0.4317
H 3.0724 1.3355 0.3703
H -0.2682 3.2419 -0.0236
C 0.7385 -3.2492 1.2035
H 0.8984 -4.2766 0.8764
O 2.2573 -0.5755 1.9531
C -2.4436 0.6901 -0.4258
H -0.0953 0.0338 -1.6404
H 1.6258 -2.8827 1.7161
C 1.9478 -2.2612 -1.1300
H -4.5576 0.9328 -0.1505
H -0.4053 -0.5020 1.2269
N -3.5827 2.7075 0.2102
C 1.3044 1.3576 -0.7682
C -2.3948 3.3107 0.2404
H -0.1038 -3.2453 1.8943
O 1.5374 2.2423 -1.5514
C -1.2056 1.3305 -0.3865

Rotational constants (GHz): 0.787, 0.337, 0.282

CS(=O)(=O)[C@H]1C(=O)NC(=O)[C@@H]1C#N, C6H6N2O4S

19
C6H6N2O4S
C 2.2661 -1.5333 -0.0036
O 0.6687 -0.0516 -2.2908
O 0.9717 -0.9153 2.1742
C 0.2361 0.4101 0.0633
C -2.1323 0.7494 -0.3875
O -0.2530 -2.1143 0.3792
N -0.9281 3.2859 1.6463
H 2.9995 -0.7865 0.2873
H -1.3813 0.1642 1.5333
H 2.5506 -2.5137 0.3727
N -1.4589 0.4092 -1.5470
C -1.0157 2.2003 1.2598
O -3.3073 0.9401 -0.2808
C -0.1029 0.2228 -1.4099
H 2.1147 -1.5518 -1.0784
C -1.0808 0.8416 0.7323
S 0.7396 -1.1638 0.7853
H -1.9344 0.2845 -2.4269
H 1.0477 1.1223 0.1915

Rotational constants (GHz): 1.052, 0.627, 0.516

CS(=O)(=O)[C@H]1C(=O)NC(=O)[C@H]1[C@@H]1CO1, C7H9NO5S

23
C7H9NO5S
C 0.3123 -1.2461 1.4864
O 1.7732 0.8582 -1.4657
H -3.2380 0.2342 -1.7937
H 3.0246 -0.5509 1.4914
H -1.1006 -0.8149 2.9714
N -0.8610 -0.7457 1.9953
C 3.1273 -0.2162 0.4654
H 0.7426 -1.6037 -0.6120
H 3.8670 0.5772 0.3774
O 1.2190 1.5223 0.8642
H -2.8341 1.9731 -2.2288
C -1.0184 -0.2900 -0.2977
O -1.2905 0.5553 -2.6002
H -0.6649 1.7868 -0.9915
H -1.5589 -1.1277 -0.7470
C -1.2158 0.8839 -1.2174
C -1.6551 -0.0788 1.0726
C 0.4009 -0.7959 0.0305
S 1.6261 0.5237 -0.0834
C -2.4806 0.9946 -1.9355
O -2.6777 0.4955 1.3250
O 1.1266 -1.8961 2.0921
H 3.3759 -1.0389 -0.1989

Rotational constants (GHz): 0.868, 0.634, 0.434

CS(=O)(=O)[C@H]1C(=O)NC(=O)[C@H]1O, C5H7NO5S

19
C5H7NO5S
O 2.4161 0.8144 0.0082
H 2.2020 0.8087 -0.9315
O -1.7407 -1.3512 1.0887
H -2.6180 1.3767 0.2350
C 1.5895 -0.0868 0.6563
N 0.3168 -2.0238 0.3129
C -0.6010 -1.1131 0.7770
H -2.4839 1.7444 -1.5085
H 0.0734 -2.9801 0.1073
C 1.5759 -1.4922 0.0471
H 1.9840 -0.1990 1.6682
O -0.1325 2.5947 -0.3553
H -2.4631 0.0414 -0.9482
O 2.4681 -2.0577 -0.5154
C 0.0808 0.2497 0.7922
O 0.1423 0.5691 -1.7731
S -0.4379 1.2274 -0.6312
H -0.1825 0.8141 1.6827
C -2.1893 1.0634 -0.7124

Rotational constants (GHz): 1.250, 0.849, 0.619

CS(=O)(=O)[C@H]1C(=O)NC(=O)[C@H]1c1ccc(F)cc1, C11H10FNO4S

28
C11H10FNO4S
S -1.2801 1.2780 0.2717
O 0.9909 3.6489 0.5871
C 0.5407 -1.1726 -0.3635
C 1.1478 2.4543 0.5408
C -1.9615 2.9001 0.1623
C 0.0522 -1.8508 0.7511
H 0.3174 1.8511 -1.3681
H -1.0001 -3.5985 1.4551
C -0.7776 -3.5772 -0.6682
H 2.5583 2.1350 2.0543
N 2.0189 1.7245 1.3089
O -1.1563 0.9197 1.6555
H 1.9682 0.2188 -1.0560
H 0.7551 -1.2159 -2.4993
H -2.9814 2.7890 0.5254
O 2.6894 -0.4487 1.6306
C 2.0579 0.3656 1.0178
H -1.3933 3.5861 0.7802
H -1.9645 3.2110 -0.8785
C -0.2950 -2.9376 -1.7946
H -0.4395 -3.3792 -2.7688
C 1.2312 0.1607 -0.2490
C 0.3710 -1.7313 -1.6283
O -1.9965 0.4420 -0.6405
F -1.4228 -4.7447 -0.8149
C 0.4046 1.4673 -0.3539
H 0.1768 -1.4346 1.7391
C -0.6121 -3.0610 0.6033

Rotational constants (GHz): 0.707, 0.289, 0.239